Bond dissociation enthalpies, computed (gas phase, 298.15 K, ±0.5 kcal/mol)

SC=CCc1ccccc1

bond  radicals formed                            bond dissociation enthalpy (kcal/mol)
C-H   SC=CCc1cc[c]cc1 + hydrogen atom ([H])      112.9
C-H   SC=CCc1[c]cccc1 + hydrogen atom ([H])      112.7
C-H   SC=CCc1c[c]ccc1 + hydrogen atom ([H])      112.4
C-H   SC=[C]Cc1ccccc1 + hydrogen atom ([H])      108.5
C-H   S[C]=CCc1ccccc1 + hydrogen atom ([H])      104.9
C-C   [CH]=CS + benzyl radical ([CH2]c1ccccc1)   89.1
C-S   sulfanyl radical ([SH]) + [CH]=CCc1ccccc1  87.2
C-C   [CH2]C=CS + phenyl radical ([c]1ccccc1)    85.6
C-H   SC=C[CH]c1ccccc1 + hydrogen atom ([H])     79.8
S-H   [S]C=CCc1ccccc1 + hydrogen atom ([H])      79.6

SC=COc1ccccc1

bond  radicals formed                            bond dissociation enthalpy (kcal/mol)
C-H   SC=COc1cc[c]cc1 + hydrogen atom ([H])      113.6
C-H   SC=COc1[c]cccc1 + hydrogen atom ([H])      113.2
C-H   SC=COc1c[c]ccc1 + hydrogen atom ([H])      112.7
C-H   SC=[C]Oc1ccccc1 + hydrogen atom ([H])      109.3
C-H   S[C]=COc1ccccc1 + hydrogen atom ([H])      107.2
C-S   sulfanyl radical ([SH]) + [CH]=COc1ccccc1  90.1
C-O   [CH]=CS + phenoxy radical ([O]c1ccccc1)    80.3
S-H   [S]C=COc1ccccc1 + hydrogen atom ([H])      77.3
C-O   [O]C=CS + phenyl radical ([c]1ccccc1)      68.4

SC=CS

bond  radicals formed                    bond dissociation enthalpy (kcal/mol)
C-H   S[C]=CS + hydrogen atom ([H])      104.3
C-S   sulfanyl radical ([SH]) + [CH]=CS  87.5
S-H   [S]C=CS + hydrogen atom ([H])      74.1

SC=Cc1ccco1

bond  radicals formed                          bond dissociation enthalpy (kcal/mol)
C-C   [CH]=CS + [c]1ccco1                      126.8
C-H   SC=Cc1c[c]co1 + hydrogen atom ([H])      119.9
C-H   SC=Cc1cc[c]o1 + hydrogen atom ([H])      119.9
C-H   SC=Cc1[c]cco1 + hydrogen atom ([H])      119.1
C-H   S[C]=Cc1ccco1 + hydrogen atom ([H])      106.0
C-H   SC=[C]c1ccco1 + hydrogen atom ([H])      104.0
C-S   sulfanyl radical ([SH]) + [CH]=Cc1ccco1  88.4
S-H   [S]C=Cc1ccco1 + hydrogen atom ([H])      75.5